# Electron affinities of radicals, calculated (isolated molecules, 298.15 K, ±0.6 kcal/mol)

radical	anion	electron affinity (kcal/mol)
CC(=O)Oc1ccc(C(F)(F)F)c(C[NH])c1	CC(=O)Oc1ccc(C(F)(F)F)c(C[NH-])c1	34.5
CC(=O)Oc1ccc(C(C)C)cc1C[O]	CC(=O)Oc1ccc(C(C)C)cc1C[O-]	53.4
[CH2]C(=O)Oc1ccc(F)c(C(N)=O)c1	[CH2-]C(=O)Oc1ccc(F)c(C(N)=O)c1	55.1
[CH2]C(=O)Oc1ccc(CO)c(OC(C)=O)c1	[CH2-]C(=O)Oc1ccc(CO)c(OC(C)=O)c1	55.6
[CH2]C(=O)Oc1ccc(C(C)C)cc1CO	[CH2-]C(=O)Oc1ccc(C(C)C)cc1CO	57.1
CC(=O)Oc1ccc(C[O])c(OC(C)=O)c1	CC(=O)Oc1ccc(C[O-])c(OC(C)=O)c1	57.8
[CH2]C(=O)Oc1ccc(C(F)(F)F)c(CN)c1	[CH2-]C(=O)Oc1ccc(C(F)(F)F)c(CN)c1	58.7
[CH2]C(=O)Oc1cc(OC(C)=O)ccc1CO	[CH2-]C(=O)Oc1cc(OC(C)=O)ccc1CO	59.9
[CH2]C(=O)Oc1ccc(C(F)(F)F)cc1S	[CH2-]C(=O)Oc1ccc(C(F)(F)F)cc1S	62.8
[CH2]S(=O)(=O)c1cc(Cl)ccc1OC(C)=O	[CH2-]S(=O)(=O)c1cc(Cl)ccc1OC(C)=O	63.0
[CH2]C(=O)Oc1ccc(Cl)cc1S(C)(=O)=O	[CH2-]C(=O)Oc1ccc(Cl)cc1S(C)(=O)=O	64.4
CC(=O)Oc1ccc(C(F)(F)F)cc1[S]	CC(=O)Oc1ccc(C(F)(F)F)cc1[S-]	69.5
CC(=O)Oc1ccc(F)c(C([NH])=O)c1	CC(=O)Oc1ccc(F)c(C([NH-])=O)c1	74.5